# Reaction enthalpies from bond strengths (calculated, isolated molecules, 298.15 K, bond dissociation enthalpies in kcal/mol, ±0.5 kcal/mol)

NC(N)C(=O)OCCl + hydrogen ([H][H]) -> NCN + O=COCCl; broken C-C in NC(N)C(=O)OCCl 85.8, H-H in hydrogen ([H][H]) 104.1; formed C-H in NCN 91.8, C-H in O=COCCl 98.0; ΔH 189.9 - 189.8 = 0.1 kcal/mol